**Calculated effects of one substituent (isolated molecules, 298.15 K, from a machine-learned potential, ±0.5 kcal/mol)**

Bond dissociation enthalpy:

substituent: molecule | product | bond dissociation enthalpy (kcal/mol)
hydroxymethyl: CC(CO)CCCO | CC([CH]CCO)CO + [H] | 95.6
acetamido: CC(=O)NCCC(C)CO | CC(=O)NC[CH]C(C)CO + [H] | 96.0
dimethylamino: CC(CO)CCN(C)C | CC([CH]CN(C)C)CO + [H] | 97.5
vinyl: C=CCCC(C)CO | C=CC[CH]C(C)CO + [H] | 99.1
amino: CC(CO)CCN | CC([CH]CN)CO + [H] | 99.4

dimethylamino: CN(C)CNC(=O)c1cccc(CN)c1 | CN(C)C[N]C(=O)c1cccc(CN)c1 + [H] | 105.7
cyclopropyl: NCc1cccc(C(=O)NCC2CC2)c1 | NCc1cccc(C(=O)[N]CC2CC2)c1 + [H] | 106.6
ethynyl: C#CCNC(=O)c1cccc(CN)c1 | C#CC[N]C(=O)c1cccc(CN)c1 + [H] | 107.2
cyano: N#CCNC(=O)c1cccc(CN)c1 | N#CC[N]C(=O)c1cccc(CN)c1 + [H] | 107.3
hydroxy: NCc1cccc(C(=O)NCO)c1 | NCc1cccc(C(=O)[N]CO)c1 + [H] | 107.5

Proton affinity:

substituent: molecule | product | proton affinity (kcal/mol)
chloro: NC(Cl)C(=O)NCCO | [NH3+]C(Cl)C(=O)NCCO | 212.9
trifluoromethyl: NC(C(=O)NCCO)C(F)(F)F | [NH3+]C(C(=O)NCCO)C(F)(F)F | 215.4
methoxy: COC(N)C(=O)NCCO | COC([NH3+])C(=O)NCCO | 218.8
mercapto: NC(S)C(=O)NCCO | [NH3+]C(S)C(=O)NCCO | 219.7
H: NCC(=O)NCCO | [NH3+]CC(=O)NCCO | 222.8